## Dumbbell cut from diamond, C37H52, heated, 1.5 ps at each temperature, computed

| temperature (K) | bonds left from before heating | pieces | outcome |
| --- | --- | --- | --- |
| 300 | 100% | 1 | holds its shape |
| 700 | 100% | 1 | holds its shape |
| 1100 | 100% | 1 | holds its shape |
| 1600 | 100% | 1 | bends but holds |
| 2200 | 100% | 1 | holds its shape |

* * *

## Giraffe cut from silver chloride, Ag27Cl27

Root-mean-square spreads of the atoms along three axes (Å): as cut 7.9 × 4.5 × 1.7, relaxed 4.5 × 2.7 × 2.1

Energy released: 19.2 eV, ±2%